**Conformers, calculated (gas phase, atoms numbered as in the SMILES, hydrogens last, from a machine-learned potential, ±0.1 kcal/mol)**

FC(F)(F)CO/C=C\OC(F)(F)F

| conformer | shape | relative energy (kcal/mol) |
| --- | --- | --- |
| 1 | F1-C2-C5-O6 179°; C2-C5-O6-C7 84°; C5-O6-C7-C8 -172°; C7-C8-O9-C10 161°; C8-O9-C10-F11 59° | 0.00 |
| 2 | F1-C2-C5-O6 -63°; C2-C5-O6-C7 84°; C5-O6-C7-C8 -172°; C7-C8-O9-C10 178°; C8-O9-C10-F11 -180° | 0.01 |
| 3 | F1-C2-C5-O6 61°; C2-C5-O6-C7 180°; C5-O6-C7-C8 0°; C7-C8-O9-C10 -179°; C8-O9-C10-F11 60° | 0.43 |
| 4 | F1-C2-C5-O6 61°; C2-C5-O6-C7 89°; C5-O6-C7-C8 4°; C7-C8-O9-C10 -150°; C8-O9-C10-F11 58° | 0.76 |

CC(=O)O/C=C/CCCO

| conformer | shape | relative energy (kcal/mol) |
| --- | --- | --- |
| 1 | C1-C2-O4-C5 -177°; C2-O4-C5-C6 -102°; C5-C6-C7-C8 -115°; C6-C7-C8-C9 59°; C7-C8-C9-O10 -78°; hydrogen bond O10-H···O3 2.06 Å | 0.00 |
| 2 | C1-C2-O4-C5 179°; C2-O4-C5-C6 175°; C5-C6-C7-C8 116°; C6-C7-C8-C9 179°; C7-C8-C9-O10 60° | 0.50 |
| 3 | C1-C2-O4-C5 179°; C2-O4-C5-C6 177°; C5-C6-C7-C8 116°; C6-C7-C8-C9 177°; C7-C8-C9-O10 -62° | 0.53 |
| 4 | C1-C2-O4-C5 -179°; C2-O4-C5-C6 -179°; C5-C6-C7-C8 -120°; C6-C7-C8-C9 64°; C7-C8-C9-O10 -180° | 0.79 |
| 5 | C1-C2-O4-C5 179°; C2-O4-C5-C6 175°; C5-C6-C7-C8 1°; C6-C7-C8-C9 178°; C7-C8-C9-O10 178° | 1.15 |

CC(=O)O/C=C\CCCO

| conformer | shape | relative energy (kcal/mol) |
| --- | --- | --- |
| 1 | C1-C2-O4-C5 177°; C2-O4-C5-C6 175°; C5-C6-C7-C8 97°; C6-C7-C8-C9 -62°; C7-C8-C9-O10 -58° | 0.00 |
| 2 | C1-C2-O4-C5 177°; C2-O4-C5-C6 -148°; C5-C6-C7-C8 97°; C6-C7-C8-C9 -68°; C7-C8-C9-O10 -63° | 1.77 |
| 3 | C1-C2-O4-C5 -179°; C2-O4-C5-C6 -179°; C5-C6-C7-C8 118°; C6-C7-C8-C9 -66°; C7-C8-C9-O10 -64° | 2.10 |
| 4 | C1-C2-O4-C5 179°; C2-O4-C5-C6 160°; C5-C6-C7-C8 -112°; C6-C7-C8-C9 65°; C7-C8-C9-O10 63° | 2.13 |
| 5 | C1-C2-O4-C5 -178°; C2-O4-C5-C6 -177°; C5-C6-C7-C8 113°; C6-C7-C8-C9 178°; C7-C8-C9-O10 -63° | 2.36 |

CC(=O)c1ccnc(C(F)(F)F)n1

| conformer | shape | relative energy (kcal/mol) |
| --- | --- | --- |
| 1 | C1-C2-C4-C5 179°; N7-C8-C9-F10 155° | 0.00 |
| 2 | C1-C2-C4-C5 -1°; N7-C8-C9-F10 13° | 6.02 |